## Computed vibrations of C1C[C@H]2CSC[C@H]3CCNNC[C@@]23C1, C11H20N2S (isolated molecules, harmonic)

Vibrational wavenumbers, cm⁻¹: 104, 120, 153, 167, 201, 220, 242, 267, 308, 325, 362, 385, 409, 432, 450, 482, 536, 586, 608, 639, 717, 739, 767, 781, 798, 833, 852, 858, 871, 911, 919, 928, 950, 975, 1006, 1021, 1032, 1056, 1065, 1085, 1109, 1127, 1142, 1149, 1152, 1168, 1192, 1199, 1228, 1247, 1259, 1261, 1270, 1284, 1289, 1305, 1318, 1333, 1340, 1354, 1367, 1382, 1385, 1393, 1397, 1407, 1472, 1479, 1482, 1483, 1487, 1499, 1499, 1516, 1529, 1545, 3004, 3007, 3012, 3020, 3033, 3042, 3045, 3048, 3051, 3056, 3063, 3067, 3090, 3090, 3099, 3100, 3114, 3128, 3505, 3522
Zero-point energy: 193.4 kcal/mol
Entropy at 298.15 K (vibrations below 60 cm^-1 counted as 60): 445.9 J/(mol K)
Rotational constants (GHz): 0.825, 0.631, 0.435